## Acidities (computed, gas phase, 298.15 K, ±0.5 kcal/mol)

### O=C(COP(=O)(O)O)NCS

ion formed: atom; deprotonation enthalpy (kcal/mol)
O=C(COP(=O)([O-])O)NCS: O; 314.9
O=C(COP(=O)(O)O)NC[S-]: S; 324.6

### O=C(COS(=O)(=O)O)NCCc1ccccc1

O=C(COS(=O)(=O)[O-])NCCc1ccccc1: O; 303.9

### O=C(CO[N+](=O)[O-])NCBr

O=C(CO[N+](=O)[O-])[N-]CBr: N; 335.4

### O=C(CO[N+](=O)[O-])NCc1ccccc1

O=C(CO[N+](=O)[O-])[N-]Cc1ccccc1: N; 343.5

### O=C(CP(=O)(O)O)NCCl

O=C(CP(=O)([O-])O)NCCl: O; 316.0
O=C([CH-]P(=O)(O)O)NCCl: C; 335.5

### O=C(CS)NCBr

O=C(C[S-])NCBr: S; 333.8
O=C([CH-]S)NCBr: C; 348.9

### O=C(CS)NCC1CC1

O=C(C[S-])NCC1CC1: S; 340.1
O=C(CS)[N-]CC1CC1: N; 351.4
O=C([CH-]S)NCC1CC1: C; 362.0

### O=C(CS)NCCCO

O=C(C[S-])NCCCO: S; 334.6
O=C(CS)[N-]CCCO: N; 344.8
O=C([CH-]S)NCCCO: C; 354.4
O=C(CS)NCCC[O-]: O; 355.4

### O=C(CS)NCCO

O=C(C[S-])NCCO: S; 334.3
O=C(CS)[N-]CCO: N; 343.5
O=C([CH-]S)NCCO: C; 352.9
O=C(CS)NCC[O-]: O; 358.4

### O=C(CS)NCCl

O=C(C[S-])NCCl: S; 334.6
O=C([CH-]S)NCCl: C; 351.7

### O=C(CS)NC[SiH3]

O=C(C[S-])NC[SiH3]: S; 338.4
O=C(CS)[N-]C[SiH3]: N; 346.8
O=C([CH-]S)NC[SiH3]: C; 359.6

### O=C(CS)NCc1ccccc1

O=C(C[S-])NCc1ccccc1: S; 338.7
O=C(CS)[N-]Cc1ccccc1: N; 348.2
O=C([CH-]S)NCc1ccccc1: C; 359.2